Calculated electron affinities of radicals (isolated molecules, 298.15 K, ±2 kJ/mol)

radical: anion, electron affinity (kJ/mol)
- CC(C)c1cccc(C(=O)[N]CCl)c1: CC(C)c1cccc(C(=O)[N-]CCl)c1, 334